**Calculated conformers (isolated molecules, atoms numbered as in the SMILES, hydrogens last, ±0.004 eV)**

**O=C(/C=C/CCl)CCF**

| conformer | shape | energy above the lowest (eV) |
| --- | --- | --- |
| 1 | O1-C2-C3-C4 0°; C3-C4-C5-Cl6 0°; O1-C2-C7-C8 0°; C2-C7-C8-F9 -180° | 0.000 |
| 2 | O1-C2-C3-C4 169°; C3-C4-C5-Cl6 -122°; O1-C2-C7-C8 -81°; C2-C7-C8-F9 -68° | 0.022 |
| 3 | O1-C2-C3-C4 -178°; C3-C4-C5-Cl6 -120°; O1-C2-C7-C8 -20°; C2-C7-C8-F9 -72° | 0.026 |
| 4 | O1-C2-C3-C4 2°; C3-C4-C5-Cl6 -1°; O1-C2-C7-C8 66°; C2-C7-C8-F9 66° | 0.045 |
| 5 | O1-C2-C3-C4 -167°; C3-C4-C5-Cl6 4°; O1-C2-C7-C8 80°; C2-C7-C8-F9 70° | 0.048 |

**O=C(/C=C/CCl)COC(F)(F)F**

| conformer | shape | energy above the lowest (eV) |
| --- | --- | --- |
| 1 | O1-C2-C3-C4 -4°; C3-C4-C5-Cl6 -1°; O1-C2-C7-O8 161°; C2-C7-O8-C9 -87°; C7-O8-C9-F10 54° | 0.000 |
| 2 | O1-C2-C3-C4 4°; C3-C4-C5-Cl6 2°; O1-C2-C7-O8 -168°; C2-C7-O8-C9 -174°; C7-O8-C9-F10 62° | 0.001 |
| 3 | O1-C2-C3-C4 1°; C3-C4-C5-Cl6 -120°; O1-C2-C7-O8 169°; C2-C7-O8-C9 175°; C7-O8-C9-F10 179° | 0.011 |
| 4 | O1-C2-C3-C4 3°; C3-C4-C5-Cl6 121°; O1-C2-C7-O8 -161°; C2-C7-O8-C9 88°; C7-O8-C9-F10 -174° | 0.013 |
| 5 | O1-C2-C3-C4 0°; C3-C4-C5-Cl6 0°; O1-C2-C7-O8 0°; C2-C7-O8-C9 179°; C7-O8-C9-F10 180° | 0.040 |